Conformers, calculated (gas phase, atoms numbered as in the SMILES, hydrogens last, machine-learned potential, ±0.1 kcal/mol)

CC#C[C@@H]1N[C@H]1O:

conformer: shape, relative energy (kcal/mol)
1: N5-C6-O7-H14 5°, 0.00
2: N5-C6-O7-H14 156°, 2.26
3: N5-C6-O7-H14 -89°, 2.56

Cc1cnnc(C(N)=O)c1N[C@@H](c1ccccc1NO)S(C)(=O)=O:

1: N5-C6-C7-N8 5°; C6-C7-N8-H29 -179°; C6-C10-N11-C12 131°; C10-N11-C12-C13 160°; N11-C12-C13-C14 34°; hydrogen bond N11-H···O9 1.81 Å; hydrogen bond O20-H···O23 1.88 Å, 0.00
2: N5-C6-C7-N8 1°; C6-C7-N8-H29 -2°; C6-C10-N11-C12 141°; C10-N11-C12-C13 119°; N11-C12-C13-C14 27°; hydrogen bond N11-H···O9 1.84 Å; hydrogen bond N19-H···O24 2.05 Å, 0.02
3: N5-C6-C7-N8 2°; C6-C7-N8-H29 -2°; C6-C10-N11-C12 -144°; C10-N11-C12-C13 60°; N11-C12-C13-C14 28°; hydrogen bond N11-H···O9 1.78 Å; hydrogen bond N19-H···O24 2.08 Å, 0.07
4: N5-C6-C7-N8 6°; C6-C7-N8-H29 -178°; C6-C10-N11-C12 130°; C10-N11-C12-C13 156°; N11-C12-C13-C14 20°; hydrogen bond N11-H···O9 1.80 Å; hydrogen bond O20-H···O23 1.94 Å, 1.24
5: N5-C6-C7-N8 -10°; C6-C7-N8-H29 174°; C6-C10-N11-C12 -132°; C10-N11-C12-C13 84°; N11-C12-C13-C14 -129°; hydrogen bond N11-H···O9 1.95 Å; hydrogen bond N19-H···O23 2.09 Å; hydrogen bond O20-H···O9 1.98 Å, 2.37

O=C(O)[C@@H]1CC(=O)N(C(F)(F)F)C1:

1: O1-C2-O3-H14 0°; O1-C2-C4-C5 112°; C6-N8-C9-F10 180°, 0.00
2: O1-C2-O3-H14 0°; O1-C2-C4-C5 4°; C6-N8-C9-F10 59°, 0.03
3: O1-C2-O3-H14 0°; O1-C2-C4-C5 -5°; C6-N8-C9-F10 65°, 0.28
4: O1-C2-O3-H14 0°; O1-C2-C4-C5 123°; C6-N8-C9-F10 66°, 0.34
5: O1-C2-O3-H14 0°; O1-C2-C4-C5 -124°; C6-N8-C9-F10 -63°, 0.90

CSC[C@@H](CN)CO:

1: C1-S2-C3-C4 61°; S2-C3-C4-C5 48°; C3-C4-C5-N6 58°; C4-C5-N6-H17 -77°; C3-C4-C7-O8 -59°; hydrogen bond O8-H···N6 1.98 Å, 0.00
2: C1-S2-C3-C4 -74°; S2-C3-C4-C5 165°; C3-C4-C5-N6 64°; C4-C5-N6-H17 -73°; C3-C4-C7-O8 -57°; hydrogen bond O8-H···N6 2.00 Å, 1.36
3: C1-S2-C3-C4 -67°; S2-C3-C4-C5 178°; C3-C4-C5-N6 -62°; C4-C5-N6-H17 172°; C3-C4-C7-O8 78°, 2.49
4: C1-S2-C3-C4 -64°; S2-C3-C4-C5 -179°; C3-C4-C5-N6 -167°; C4-C5-N6-H17 168°; C3-C4-C7-O8 77°, 3.29
5: C1-S2-C3-C4 -169°; S2-C3-C4-C5 -62°; C3-C4-C5-N6 -60°; C4-C5-N6-H17 -75°; C3-C4-C7-O8 -76°, 3.45

O=[N+]([O-])CC#CCC(F)(F)F:

1: O1-N2-C4-C5 -5°; C6-C7-C8-F9 -60°, 0.00
2: O1-N2-C4-C5 91°; C6-C7-C8-F9 -61°, 0.45

CN(C)c1csc(CN)n1:

1: C1-N2-C4-C5 -143°; S6-C7-C8-N9 23°; C7-C8-N9-H20 -167°, 0.00
2: C1-N2-C4-C5 -147°; S6-C7-C8-N9 121°; C7-C8-N9-H20 -61°, 0.09
3: C1-N2-C4-C5 -9°; S6-C7-C8-N9 126°; C7-C8-N9-H20 170°, 1.12
4: C1-N2-C4-C5 -145°; S6-C7-C8-N9 69°; C7-C8-N9-H20 -64°, 2.45